**Reaction energies (calculated, gas phase, 298.15 K, from a machine-learned potential, ±3 kJ/mol)**

reaction	type	heat of reaction (kJ/mol)
CC(=O)Oc1cscc1C(N)=O + chlorine (ClCl) ⇌ NC(=O)c1cscc1OC(=O)CCl + hydrogen chloride (Cl)	chlorination of a saturated carbon	-97.4
CC(=O)Oc1cscc1C(N)=O + chlorine (ClCl) ⇌ CC(=O)Oc1csc(Cl)c1C(N)=O + hydrogen chloride (Cl)	chlorination of the aromatic ring	-99.3